Relaxed molecules, computed positions (Å). Atoms in the order of the SMILES, hydrogens last

atom x y z
N1 -0.267 4.001 0.211
C2 0.453 3.451 0.929
C3 1.345 2.708 1.822
C4 1.051 1.205 1.791
C5 -0.356 0.865 2.328
C6 -0.858 -0.258 1.424
C7 -0.328 0.155 0.048
C8 -0.437 -0.892 -1.026
C9 0.178 -2.139 -0.886
C10 0.071 -3.103 -1.881
C11 -0.655 -2.837 -3.037
C12 -1.272 -1.602 -3.188
C13 -1.161 -0.639 -2.189
C14 1.107 0.600 0.369
H15 1.222 3.103 2.831
H16 2.372 2.906 1.513
H17 1.806 0.733 2.420
H18 -0.341 0.598 3.384
H19 -1.011 1.731 2.217
H20 -1.941 -0.374 1.441
H21 -0.416 -1.213 1.717
H22 -0.893 1.035 -0.275
H23 0.746 -2.362 0.009
H24 0.554 -4.062 -1.754
H25 -0.739 -3.587 -3.811
H26 -1.840 -1.385 -4.083
H27 -1.643 0.323 -2.312
H28 1.487 1.304 -0.373
H29 1.767 -0.268 0.358

Bonds of each atom but hydrogen, with their lengths:
N1: C2 1.156
C2: N1 1.156, C3 1.465
C3: C2 1.465, C4 1.532, H15 1.091, H16 1.091
C4: C3 1.532, C5 1.544, C14 1.546, H17 1.090
C5: C4 1.544, C6 1.527, H18 1.089, H19 1.091
C6: C5 1.527, C7 1.531, H20 1.089, H21 1.092
C7: C6 1.531, C8 1.504, C14 1.536, H22 1.095
C8: C7 1.504, C9 1.397, C13 1.393
C9: C8 1.397, C10 1.390, H23 1.083
C10: C9 1.390, C11 1.391, H24 1.081
C11: C10 1.391, C12 1.389, H25 1.081
C12: C11 1.389, C13 1.392, H26 1.082
C13: C8 1.393, C12 1.392, H27 1.083
C14: C4 1.546, C7 1.536, H28 1.091, H29 1.090

Triple bond: N1#C2
Aromatic bonds: C8:C9, C8:C13, C9:C10, C10:C11, C11:C12, C12:C13

SMILES: N#CC[C@H]1CC[C@H](c2ccccc2)C1

atom x y z
N1 -3.491 -0.615 -0.147
C2 -2.514 -0.123 0.227
C3 -1.257 0.485 0.682
C4 -1.054 0.219 2.155
C5 0.134 -0.094 2.671
C6 1.389 -0.191 1.858
C7 1.218 0.433 0.479
C8 -0.084 -0.019 -0.175
C9 -0.219 0.465 -1.615
C10 0.715 -0.238 -2.587
O11 0.527 -1.644 -2.603
H12 -1.365 1.565 0.525
H13 -1.927 0.288 2.791
H14 0.204 -0.290 3.733
H15 2.207 0.295 2.393
H16 1.674 -1.242 1.760
H17 2.066 0.172 -0.153
H18 1.205 1.524 0.568
H19 -0.115 -1.112 -0.170
H20 -1.248 0.310 -1.955
H21 -0.033 1.542 -1.660
H22 1.756 -0.089 -2.306
H23 0.584 0.183 -3.587
H24 -0.372 -1.824 -2.888

Bonds of each atom but hydrogen, with their lengths:
N1: C2 1.156
C2: N1 1.156, C3 1.469
C3: C2 1.469, C4 1.511, C8 1.538, H12 1.097
C4: C3 1.511, C5 1.333, H13 1.082
C5: C4 1.333, C6 1.498, H14 1.082
C6: C5 1.498, C7 1.523, H15 1.092, H16 1.093
C7: C6 1.523, C8 1.526, H17 1.089, H18 1.095
C8: C3 1.538, C7 1.526, C9 1.525, H19 1.093
C9: C8 1.525, C10 1.520, H20 1.095, H21 1.094
C10: C9 1.520, O11 1.419, H22 1.089, H23 1.093
O11: C10 1.419, H24 0.960

Double bond: C4=C5
Triple bond: N1#C2

SMILES: N#C[C@H]1C=CCC[C@@H]1CCO